**Reaction thermochemistry (calculated, isolated molecules, 298.15 K, from a machine-learned potential, ±0.03 eV)**

reaction: type | heat of reaction (eV)
- O=[N+]([O-])c1ccncc1Cl + 3 hydrogen ([H][H]) ⇌ Nc1ccncc1Cl + 2 water (O): reduction of the nitro group with hydrogen | -5.302
- O=[N+]([O-])c1ccncc1Cl + chlorine (ClCl) ⇌ O=[N+]([O-])c1ccnc(Cl)c1Cl + hydrogen chloride (Cl): chlorination of the aromatic ring | -1.194
- O=[N+]([O-])c1ccncc1Cl + nitric acid (O[N+](=O)[O-]) ⇌ O=[N+]([O-])c1ccnc([N+](=O)[O-])c1Cl + water (O): nitration of the aromatic ring with nitric acid | -0.904
- O=[N+]([O-])c1ccncc1Cl + chlorine (ClCl) ⇌ O=[N+]([O-])c1cc(Cl)ncc1Cl + hydrogen chloride (Cl): chlorination of the aromatic ring | -1.243
- O=[N+]([O-])c1ccncc1Cl + nitric acid (O[N+](=O)[O-]) ⇌ O=[N+]([O-])c1cc([N+](=O)[O-])c(Cl)cn1 + water (O): nitration of the aromatic ring with nitric acid | -1.083
- COc1c(C)cccc1OC(C)=O + methane (C) ⇌ ethane (CC) + COc1c(C)cccc1OC=O: exchange of groups with methane | 0.457
- COc1c(C)cccc1OC(C)=O + chlorine (ClCl) ⇌ COc1c(C)cc(Cl)cc1OC(C)=O + hydrogen chloride (Cl): chlorination of the aromatic ring | -1.242
- COc1c(C)cccc1OC(C)=O + nitric acid (O[N+](=O)[O-]) ⇌ COc1c(OC(C)=O)ccc([N+](=O)[O-])c1C + water (O): nitration of the aromatic ring with nitric acid | -1.195
- COc1c(C)cccc1OC(C)=O + chlorine (ClCl) ⇌ COc1c(C)ccc(Cl)c1OC(C)=O + hydrogen chloride (Cl): chlorination of the aromatic ring | -1.208
- COc1c(C)cccc1OC(C)=O + nitric acid (O[N+](=O)[O-]) ⇌ COc1c(C)ccc([N+](=O)[O-])c1OC(C)=O + water (O): nitration of the aromatic ring with nitric acid | -1.145
- COc1c(C)cccc1OC(C)=O + chlorine (ClCl) ⇌ COc1c(CCl)cccc1OC(C)=O + hydrogen chloride (Cl): chlorination of a saturated carbon | -1.195
- COc1c(C)cccc1OC(C)=O + water (O) ⇌ acetic acid (CC(=O)O) + COc1c(C)cccc1O: hydrolysis of the C(=O)-O bond | -0.168
- COc1c(C)cccc1OC(C)=O + chlorine (ClCl) ⇌ COc1c(C)cccc1OC(=O)CCl + hydrogen chloride (Cl): chlorination of a saturated carbon | -1.002
- C#CC1COC(C(C)(C)C)C1 + chlorine (ClCl) ⇌ C#CC1COC(Cl)(C(C)(C)C)C1 + hydrogen chloride (Cl): chlorination of a saturated carbon | -1.508
- C#CC1COC(C(C)(C)C)C1 + methane (C) ⇌ acetylene (C#C) + CC1COC(C(C)(C)C)C1: exchange of groups with methane | 0.283
- C#CC1COC(C(C)(C)C)C1 + hydrogen ([H][H]) ⇌ C=CC1COC(C(C)(C)C)C1: hydrogenation of the C#C bond to C=C | -1.763
- C#CC1COC(C(C)(C)C)C1 + chlorine (ClCl) ⇌ C#CC1COC(C(C)(C)C)C1Cl + hydrogen chloride (Cl): chlorination of a saturated carbon | -1.265
- c1nc2c(s1)CCCS2 + hydrogen peroxide (OO) ⇌ O=S1CCCc2scnc21 + water (O): oxidation of the sulfur atom with hydrogen peroxide | -2.085
- c1nc2c(s1)CCCS2 + chlorine (ClCl) ⇌ Clc1nc2c(s1)CCCS2 + hydrogen chloride (Cl): chlorination of the aromatic ring | -1.165
- c1nc2c(s1)CCCS2 + nitric acid (O[N+](=O)[O-]) ⇌ O=[N+]([O-])c1nc2c(s1)CCCS2 + water (O): nitration of the aromatic ring with nitric acid | -1.039
- c1nc2c(s1)CCCS2 + chlorine (ClCl) ⇌ ClC1CCc2scnc2S1 + hydrogen chloride (Cl): chlorination of a saturated carbon | -1.259
- c1nc2c(s1)CCCS2 + chlorine (ClCl) ⇌ ClC1CCSc2ncsc21 + hydrogen chloride (Cl): chlorination of a saturated carbon | -1.311
- COC(=O)CC(=O)NCO ⇌ COC(=O)CC(=O)NC=O + hydrogen ([H][H]): loss of hydrogen from the alcohol | 0.485
- COC(=O)CC(=O)NCO + water (O) ⇌ methanol (CO) + O=C(O)CC(=O)NCO: hydrolysis of the C(=O)-O bond | 0.234
- COC(=O)CC(=O)NCO + chlorine (ClCl) ⇌ COC(=O)CC(=O)NC(O)Cl + hydrogen chloride (Cl): chlorination of a saturated carbon | -1.381
- COC(=O)CC(=O)NCO + chlorine (ClCl) ⇌ O=C(CC(=O)OCCl)NCO + hydrogen chloride (Cl): chlorination of a saturated carbon | -1.110
- COC(=O)CC(=O)NCO + methane (C) ⇌ CCC(=O)NCO + methyl formate (COC=O): exchange of groups with methane | 0.413
- COC(=O)CC(=O)NCO + water (O) ⇌ COC(=O)CC(=O)O + NCO: hydrolysis of the C(=O)-N bond | 0.371
- COC(=O)CC(=O)NCO + methane (C) ⇌ CCC(=O)OC + O=CNCO: exchange of groups with methane | 0.385
- N#CC1CCCCC1C(=O)O + methanol (CO) ⇌ COC(=O)C1CCCCC1C#N + water (O): esterification with methanol | -0.227
- N#CC1CCCCC1C(=O)O + methane (C) ⇌ CC1CCCCC1C#N + formic acid (O=CO): exchange of groups with methane | 0.320
- N#CC1CCCCC1C(=O)O + chlorine (ClCl) ⇌ N#CC1(Cl)CCCCC1C(=O)O + hydrogen chloride (Cl): chlorination of a saturated carbon | -1.068
- N#CC1CCCCC1C(=O)O + water (O) ⇌ NC(=O)C1CCCCC1C(=O)O: addition of water to the C≡N bond | -0.829
- N#CC1CCCCC1C(=O)O ⇌ cyanocyclohexane (N#CC1CCCCC1) + carbon dioxide (O=C=O): loss of carbon dioxide | -0.287
- N#CC1CCCCC1C(=O)O + methylamine (CN) ⇌ CNC(=O)C1CCCCC1C#N + water (O): condensation of the acid with methylamine | -0.345
- N#CC1CCCCC1C(=O)O + chlorine (ClCl) ⇌ N#CC1CCCCC1(Cl)C(=O)O + hydrogen chloride (Cl): chlorination of a saturated carbon | -1.168
- N#CC1CCCCC1C(=O)O + methane (C) ⇌ hydrogen cyanide (C#N) + CC1CCCCC1C(=O)O: exchange of groups with methane | 0.367